Distorted molecules, calculated positions (Å), relaxed positions (Å), forces (eV/Å, ±0.009) and work on the way back, half of force times distance (eV). Atoms in the order of the SMILES, hydrogens last

**NC[C@H](Cl)CCOC(F)(F)F**

20
positions, relaxed positions, forces, work
N 0.282 3.043 0.145 0.241 3.112 0.162 1.953 6.093 -1.859 0.154
C -0.231 2.195 1.039 -0.324 2.131 1.079 -4.467 -3.849 3.250 0.396
C 0.104 0.741 0.804 0.149 0.731 0.739 3.437 1.996 -5.013 0.230
Cl 1.924 0.598 1.025 1.931 0.637 1.019 -0.031 -0.131 0.409 -0.004
C -0.077 0.301 -0.735 -0.167 0.326 -0.688 -5.428 0.350 4.517 0.355
C 0.190 -1.077 -1.007 0.209 -1.096 -1.016 1.799 -2.173 -0.271 0.039
O -0.575 -1.959 -0.118 -0.550 -1.947 -0.131 -0.614 4.390 -0.285 0.021
C -0.382 -3.176 -0.286 -0.326 -3.256 -0.274 2.085 -6.071 0.515 0.304
F -0.643 -3.750 -1.463 -0.634 -3.698 -1.501 -0.311 0.956 -1.096 0.044
F 0.943 -3.566 -0.069 0.952 -3.589 -0.062 -0.673 0.719 0.012 -0.011
F -1.094 -3.908 0.567 -1.075 -3.907 0.598 -0.315 0.490 0.666 0.008
H 1.309 3.135 0.351 1.235 3.200 0.328 -1.302 0.262 -0.551 0.063
H -0.189 4.058 0.320 -0.169 4.021 0.327 1.803 -3.106 -0.702 0.073
H -1.349 2.158 0.936 -1.410 2.140 0.964 0.544 0.281 -0.037 -0.020
H -0.116 2.392 2.108 -0.101 2.325 2.132 0.457 0.135 0.140 0.001
H -0.301 0.051 1.399 -0.279 0.021 1.442 -1.709 -2.290 2.564 0.071
H 0.336 0.961 -1.356 0.341 1.000 -1.376 2.229 2.340 -2.321 0.074
H -1.198 0.456 -0.921 -1.242 0.456 -0.839 1.114 -0.105 0.261 -0.014
H 1.256 -1.287 -0.865 1.270 -1.272 -0.854 -0.194 -0.222 0.235 -0.002
H -0.029 -1.353 -2.022 -0.050 -1.337 -2.046 -0.376 -0.066 -0.433 0.009

Sum of the work: 1.791 eV. Energy above the relaxed shape: 1.759 eV

**CC#C[C@H]1CC[C@@H]1F**

17
positions, relaxed positions, forces, work
C 3.385 -0.690 -0.646 3.409 -0.686 -0.565 0.669 -0.515 4.152 0.175
C 2.018 -0.502 -0.057 2.035 -0.468 -0.122 6.227 -0.965 -2.938 0.132
C 0.919 -0.285 0.237 0.900 -0.294 0.250 -4.771 0.604 1.747 0.054
C -0.429 -0.068 0.647 -0.477 -0.059 0.644 -2.341 1.108 -0.873 0.062
C -1.083 1.357 0.434 -1.116 1.338 0.404 -1.416 0.519 -0.804 0.030
C -2.512 0.612 0.108 -2.445 0.620 0.071 3.653 -0.485 -0.031 0.121
C -1.628 -0.619 -0.209 -1.613 -0.626 -0.222 0.111 0.161 1.056 -0.007
F -2.143 -1.859 0.135 -2.139 -1.836 0.169 0.031 0.200 0.418 0.009
H 4.047 -1.058 0.299 4.032 -1.022 0.260 -1.204 0.719 -2.302 0.067
H 3.461 -1.450 -1.394 3.445 -1.441 -1.348 -0.228 -0.289 -0.443 -0.010
H 3.830 0.246 -0.950 3.836 0.234 -0.961 -0.104 0.139 -0.247 0.000
H -0.699 -0.361 1.633 -0.653 -0.367 1.675 0.382 -0.345 1.106 0.033
H -0.715 1.864 -0.523 -0.679 1.815 -0.470 -0.381 -0.731 1.407 0.048
H -1.149 2.109 1.270 -1.108 2.029 1.239 0.467 -0.956 -0.812 0.060
H -3.092 1.010 -0.674 -3.068 1.015 -0.724 -0.749 0.404 -0.796 0.012
H -3.061 0.370 0.975 -3.041 0.462 0.969 -0.655 0.129 1.039 -0.004
H -1.324 -0.746 -1.202 -1.319 -0.708 -1.267 0.306 0.305 -1.677 0.061

Sum of the work: 0.846 eV. Energy above the relaxed shape: 0.872 eV